Calculated acidities (gas phase, 298.15 K, ±0.5 kcal/mol)

O=C(O)CSCS:

ion formed,atom,deprotonation enthalpy (kcal/mol)
O=C(O)CSC[S-],S,327.8
O=C(O)[CH-]SCS,C,350.5

O=Cc1ccccc1O:

ion formed,atom,deprotonation enthalpy (kcal/mol)
O=Cc1ccccc1[O-],O,341.8

NN1CCC(C(=O)O)C1:

ion formed,atom,deprotonation enthalpy (kcal/mol)
NN1CCC(C(=O)[O-])C1,O,338.2
NN1CC[C-](C(=O)O)C1,C,364.8
[NH-]N1CCC(C(=O)O)C1,N,385.3

CC(C=O)C1CC1:

ion formed,atom,deprotonation enthalpy (kcal/mol)
C[C-](C=O)C1CC1,C,363.4